Vibrations, computed (isolated molecules, harmonic)

**C=CC(=O)C(=O)c1ccc(F)cc1, C10H7FO2**

Frequencies (harmonic, cm-1): 30, 46, 88, 103, 143, 221, 265, 282, 338, 381, 392, 420, 433, 510, 543, 616, 639, 659, 722, 742, 828, 834, 835, 871, 916, 976, 995, 996, 1018, 1033, 1080, 1118, 1139, 1180, 1273, 1300, 1325, 1329, 1341, 1442, 1447, 1549, 1636, 1650, 1658, 1718, 1740, 3155, 3207, 3217, 3217, 3221, 3235, 3256
Zero-point energy: 90.5 kcal/mol
Entropy at 298.15 K (vibrations below 60 cm^-1 counted as 60): 444.5 J/(mol K)
Rotational constants (GHz): 2.309, 0.392, 0.344

**C=CC(=O)C(=O)c1cccs1, C8H6O2S**

Frequencies (harmonic, cm-1): 23, 52, 92, 137, 162, 228, 272, 345, 380, 421, 475, 554, 574, 632, 679, 724, 738, 765, 825, 845, 880, 888, 941, 997, 1023, 1068, 1079, 1098, 1130, 1261, 1302, 1336, 1390, 1443, 1456, 1555, 1658, 1697, 1743, 3154, 3223, 3225, 3249, 3255, 3258
Zero-point energy: 74.7 kcal/mol
Entropy at 298.15 K (vibrations below 60 cm^-1 counted as 60): 422.3 J/(mol K)
Rotational constants (GHz): 2.549, 0.572, 0.472

**C=CC(=O)C(N)=O, C4H5NO2**

Frequencies (harmonic, cm-1): 61, 98, 206, 310, 339, 388, 409, 528, 578, 622, 664, 764, 855, 999, 1029, 1077, 1086, 1124, 1308, 1395, 1452, 1601, 1661, 1740, 1778, 3156, 3224, 3257, 3603, 3747
Zero-point energy: 55.8 kcal/mol
Entropy at 298.15 K (vibrations below 60 cm^-1 counted as 60): 352.9 J/(mol K)
Rotational constants (GHz): 5.403, 2.015, 1.468

**C=CCC(=O)C(=O)C(=C)C, C8H10O2**

Frequencies (harmonic, cm-1): 30, 42, 65, 77, 166, 169, 205, 289, 313, 332, 405, 417, 464, 561, 589, 634, 664, 705, 830, 909, 936, 945, 958, 970, 1000, 1026, 1040, 1072, 1128, 1222, 1257, 1293, 1324, 1380, 1420, 1450, 1452, 1468, 1482, 1499, 1678, 1690, 1709, 1765, 3050, 3057, 3118, 3130, 3142, 3147, 3159, 3168, 3242, 3262
Zero-point energy: 100.8 kcal/mol
Entropy at 298.15 K (vibrations below 60 cm^-1 counted as 60): 438.7 J/(mol K)
Rotational constants (GHz): 2.053, 0.842, 0.798